**Reaction energies, calculated (isolated molecules, 298.15 K, from a machine-learned potential, ±0.6 kcal/mol)**

reaction                                                           type                                                ΔH (kcal/mol)  Gibbs energy of reaction (kcal/mol)
Sc1ccccc1 + O[N+](=O)[O-] → O=[N+]([O-])c1ccc(S)cc1 + O            nitration of the aromatic ring with nitric acid     -30.6          -29.1
Sc1ccccc1 + ClCl → Sc1ccccc1Cl + Cl                                chlorination of the aromatic ring                   -29.4          -28.6
Sc1ccccc1 + ClCl → Sc1ccc(Cl)cc1 + Cl                              chlorination of the aromatic ring                   -28.9          -28.6
Sc1ccccc1 + O[N+](=O)[O-] → O=[N+]([O-])c1ccccc1S + O              nitration of the aromatic ring with nitric acid     -27.3          -25.3
CC(=O)C(=O)CB(O)O + NO → CC(=NO)C(=O)CB(O)O + O                    oxime formation                                     -15.0          -13.5
CC(=O)C(=O)CB(O)O + CN → CN=C(CB(O)O)C(C)=O + O                    imine formation with methylamine                    -5.3           -4.0
CC(=O)C(=O)CB(O)O + CN → CN=C(C)C(=O)CB(O)O + O                    imine formation with methylamine                    -5.7           -4.3
CC(=O)C(=O)CB(O)O + C#N → CC(=O)C(O)(C#N)CB(O)O                    addition of hydrogen cyanide to the carbonyl group  -12.1          -1.0
CC(=O)C(=O)CB(O)O + O → CC(=O)C(O)(O)CB(O)O                        hydration of the carbonyl group                     -6.8           4.7
CC(=O)C(=O)CB(O)O + C → CC + O=CC(=O)CB(O)O                        exchange of groups with methane                     11.4           10.4
CC(=O)C(=O)CB(O)O + [H][H] → CC(O)C(=O)CB(O)O                      hydrogenation of the C=O bond                       -19.5          -10.4
CC(=O)C(=O)CB(O)O + NO → CC(=O)C(CB(O)O)=NO + O                    oxime formation                                     -14.5          -12.8
CC(=O)CC(=O)C=CCNC(C)=O + [H][H] → CC(=O)CC(=O)CCCNC(C)=O          hydrogenation of the C=C bond                       -29.2          -20.0
CC(=O)CC(=O)C=CCNC(C)=O + ClCl → CC(=O)NCC=CC(=O)C(Cl)C(C)=O + Cl  chlorination of a saturated carbon                  -24.1          -23.0
CC(=O)CC(=O)C=CCNC(C)=O + Cl → CC(=O)CC(=O)CC(Cl)CNC(C)=O          addition of hydrogen chloride to the C=C bond       -15.6          -4.5
CC(=O)CC(=O)C=CCNC(C)=O + Br → CC(=O)CC(=O)C(Br)CCNC(C)=O          addition of hydrogen bromide to the C=C bond        -15.5          -3.9
CC(=O)CC(=O)C=CCNC(C)=O + C#N → CC(=O)CC(O)(C#N)C=CCNC(C)=O        addition of hydrogen cyanide to the carbonyl group  -10.9          0.7
CC(=O)CC(=O)C=CCNC(C)=O + O → CC(=O)NCC=CC(=O)CC(C)(O)O            hydration of the carbonyl group                     -7.4           4.8
CC(=O)CC(=O)C=CCNC(C)=O + C#N → CC(=O)NCC=CC(=O)CC(C)(O)C#N        addition of hydrogen cyanide to the carbonyl group  -12.1          -0.1
CC(=O)CC(=O)C=CCNC(C)=O + [H][H] → CC(=O)CC(O)C=CCNC(C)=O          hydrogenation of the C=O bond                       -15.0          -6.5